**Effects of one substituent (calculated, gas phase, 298.15 K, machine-learned potential, ±1.9 kJ/mol)**

Bond dissociation enthalpy

substituent: molecule, product, bond dissociation enthalpy (kJ/mol)
- carboxy: CP(C)CC(=O)C(O)C(=O)O, CP(C)[CH]C(=O)C(O)C(=O)O + [H], 365.1
- propargyl: C#CCC(O)C(=O)CP(C)C, C#CCC(O)C(=O)[CH]P(C)C + [H], 367.3
- chloromethyl: CP(C)CC(=O)C(O)CCl, CP(C)[CH]C(=O)C(O)CCl + [H], 367.3
- silyl: CP(C)CC(=O)C(O)[SiH3], CP(C)[CH]C(=O)C(O)[SiH3] + [H], 369.2
- acetamido: CC(=O)NC(O)C(=O)CP(C)C, CC(=O)NC(O)C(=O)[CH]P(C)C + [H], 369.6
- H: CP(C)CC(=O)CO, CP(C)[CH]C(=O)CO + [H], 370.3
- isopropyl: CC(C)C(O)C(=O)CP(C)C, CC(C)C(O)C(=O)[CH]P(C)C + [H], 374.8

- H: NC(=O)CCC=O, [CH2]C(N)=O + [CH2]C=O, 339.3
- allyl: C=CCC(=O)CCC(N)=O, [CH2]C(=O)CC=C + [CH2]C(N)=O, 346.2
- 4-(trifluoromethyl)phenyl: NC(=O)CCC(=O)c1ccc(C(F)(F)F)cc1, [CH2]C(N)=O + [CH2]C(=O)c1ccc(C(F)(F)F)cc1, 346.8
- methyl: CC(=O)CCC(N)=O, [CH2]C(C)=O + [CH2]C(N)=O, 346.9
- hydroxy: NC(=O)CCC(=O)O, [CH2]C(N)=O + [CH2]C(=O)O, 352.5
- amino: NC(=O)CCC(N)=O, [CH2]C(N)=O + [CH2]C(N)=O, 359.0

Proton affinity

substituent: molecule, product, proton affinity (kJ/mol)
- cyano: CCCC(N)CC#N, CCCC([NH3+])CC#N, 895.4
- nitro: CCCC(N)C[N+](=O)[O-], CCCC([NH3+])C[N+](=O)[O-], 907.6
- trifluoromethyl: CCCC(N)CC(F)(F)F, CCCC([NH3+])CC(F)(F)F, 911.0
- fluoro: CCCC(N)CF, CCCC([NH3+])CF, 915.1
- chloro: CCCC(N)CCl, CCCC([NH3+])CCl, 917.5
- bromo: CCCC(N)CBr, CCCC([NH3+])CBr, 919.2
- H: CCCC(C)N, CCCC(C)[NH3+], 931.8
- mercapto: CCCC(N)CS, CCCC([NH3+])CS, 933.0
- ethynyl: C#CCC(N)CCC, C#CCC([NH3+])CCC, 934.0
- methyl: CCCC(N)CC, CCCC([NH3+])CC, 939.1
- hydroxy: CCCC(N)CO, CCCC([NH3+])CO, 940.6
- ethyl: CCCC(N)CCC, CCCC([NH3+])CCC, 941.2
- isopropyl: CCCC(N)CC(C)C, CCCC([NH3+])CC(C)C, 943.4
- methylsulfonyl: CCCC(N)CS(C)(=O)=O, CCCC([NH3+])CS(C)(=O)=O, 943.6
- vinyl: C=CCC(N)CCC, C=CCC([NH3+])CCC, 943.9
- methylthio: CCCC(N)CSC, CCCC([NH3+])CSC, 947.6
- carboxy: CCCC(N)CC(=O)O, CCCC([NH3+])CC(=O)O, 948.8
- formyl: CCCC(N)CC=O, CCCC([NH3+])CC=O, 948.9
- phenyl: CCCC(N)Cc1ccccc1, CCCC([NH3+])Cc1ccccc1, 950.7
- cyclopropyl: CCCC(N)CC1CC1, CCCC([NH3+])CC1CC1, 950.7
- methoxy: CCCC(N)COC, CCCC([NH3+])COC, 950.9
- tert-butyl: CCCC(N)CC(C)(C)C, CCCC([NH3+])CC(C)(C)C, 951.2
- acetoxy: CCCC(N)COC(C)=O, CCCC([NH3+])COC(C)=O, 958.7
- acetyl: CCCC(N)CC(C)=O, CCCC([NH3+])CC(C)=O, 960.6
- methoxycarbonyl: CCCC(N)CC(=O)OC, CCCC([NH3+])CC(=O)OC, 961.5
- amino: CCCC(N)CN, CCCC([NH3+])CN, 965.2
- benzyl: CCCC(N)CCc1ccccc1, CCCC([NH3+])CCc1ccccc1, 966.7
- dimethylamino: CCCC(N)CN(C)C, CCCC([NH3+])CN(C)C, 971.6
- carbamoyl: CCCC(N)CC(N)=O, CCCC([NH3+])CC(N)=O, 973.1
- hydroxymethyl: CCCC(N)CCO, CCCC([NH3+])CCO, 974.6
- acetamido: CCCC(N)CNC(C)=O, CCCC([NH3+])CNC(C)=O, 985.4
- aminomethyl: CCCC(N)CCN, CCCC([NH3+])CCN, 995.3